Calculated positions (Å), relaxed positions (Å), forces (eV/Å, ±0.009) and work on the way back, half of force times distance (eV), distorted molecules. Atoms in the order of the SMILES, hydrogens last

## CO[C@@H](N)CP(C)C

22
positions, relaxed positions, forces, work
C 1.493 1.653 -1.872 1.487 1.639 -1.893 -1.653 -1.642 -2.249 0.040
O 0.586 0.754 -1.227 0.631 0.730 -1.240 1.457 -0.252 -1.148 0.043
C -0.130 1.354 -0.213 -0.151 1.332 -0.213 -1.620 -0.948 0.461 0.027
N -1.171 2.224 -0.673 -1.169 2.237 -0.679 0.864 1.286 1.267 0.005
C -0.790 0.196 0.555 -0.779 0.192 0.563 0.857 0.931 0.672 0.006
P 0.437 -0.937 1.292 0.462 -0.970 1.283 0.919 0.068 -0.092 0.011
C 0.624 -2.166 -0.046 0.619 -2.201 -0.068 -1.014 -1.070 -0.838 0.030
C -0.661 -1.887 2.367 -0.679 -1.909 2.377 -0.911 0.075 0.480 0.010
H 0.914 2.389 -2.468 0.930 2.381 -2.471 0.487 -0.256 0.253 0.005
H 2.103 2.127 -1.185 2.130 2.157 -1.175 1.280 1.040 1.491 0.040
H 2.108 1.032 -2.563 2.108 1.065 -2.574 -0.471 0.562 0.514 0.006
H 0.549 1.906 0.422 0.523 1.901 0.436 0.073 0.304 0.346 0.001
H -1.778 1.820 -1.325 -1.776 1.776 -1.343 -0.860 -0.998 -0.951 0.030
H -0.777 3.040 -1.095 -0.775 3.055 -1.121 0.062 0.527 -0.177 0.006
H -1.323 0.643 1.399 -1.346 0.621 1.389 -0.233 -0.138 -0.202 0.005
H -1.443 -0.358 -0.089 -1.482 -0.344 -0.083 -0.623 -0.146 -0.405 0.010
H -0.382 -2.571 -0.401 -0.357 -2.565 -0.394 1.028 0.524 0.517 0.016
H 1.206 -3.045 0.275 1.212 -3.045 0.282 -0.107 0.401 0.048 0.000
H 1.101 -1.744 -0.933 1.126 -1.741 -0.913 0.050 0.106 0.262 0.003
H -1.528 -2.230 1.809 -1.560 -2.263 1.839 -0.168 -0.163 -0.168 0.003
H -0.169 -2.763 2.775 -0.152 -2.768 2.791 0.185 -0.023 0.123 0.003
H -1.064 -1.274 3.190 -0.998 -1.278 3.206 0.399 -0.185 -0.204 0.012

Sum of the work: 0.313 eV. Energy above the relaxed shape: 0.310 eV

## CS/C=C\C(=O)OCOC(C)=O

22
positions, relaxed positions, forces, work
C 2.137 -1.211 -4.259 2.201 -1.285 -4.199 1.914 -5.754 6.002 0.454
S 1.679 -1.346 -2.387 1.569 -1.237 -2.507 0.049 1.642 -2.535 0.239
C 1.726 0.393 -2.237 1.676 0.467 -2.246 -1.988 -3.288 4.209 -0.091
C 1.305 1.018 -1.127 1.339 1.129 -1.124 3.328 4.170 -4.440 0.281
C 0.925 0.314 -0.097 0.821 0.428 0.043 -4.817 -1.381 7.426 0.692
O 0.641 -0.840 0.055 0.642 -0.764 0.120 0.875 -0.830 -0.363 -0.043
O 0.499 1.261 0.972 0.561 1.292 1.066 0.775 -0.491 -1.605 -0.059
C -0.045 0.695 2.099 0.017 0.703 2.213 7.387 -1.323 4.932 0.505
O -1.291 0.451 2.002 -1.376 0.547 1.963 -7.332 0.357 -3.274 0.393
C -2.158 -0.021 2.942 -2.048 -0.069 2.956 6.414 0.682 1.162 0.345
C -3.505 -0.146 2.550 -3.486 -0.268 2.589 -0.544 -9.059 1.326 0.573
O -1.585 -0.301 3.969 -1.527 -0.404 3.988 -1.539 -0.536 1.094 -0.007
H 2.138 -2.273 -4.450 2.183 -2.328 -4.503 -0.139 -0.306 -0.670 0.023
H 3.121 -0.960 -4.288 3.224 -0.921 -4.243 2.760 1.090 -0.047 0.162
H 1.612 -0.745 -4.901 1.565 -0.711 -4.868 -4.378 3.572 -3.819 0.101
H 2.021 0.903 -3.009 2.054 1.032 -3.088 1.752 2.600 -4.232 0.364
H 1.486 2.093 -0.974 1.448 2.201 -1.071 -0.414 -0.637 -0.348 -0.010
H 0.508 -0.319 2.392 0.464 -0.264 2.416 -0.750 1.761 -0.858 0.055
H 0.284 1.360 3.038 0.173 1.399 3.031 -1.105 -0.845 -2.005 0.052
H -3.966 -0.774 3.459 -4.016 -0.702 3.429 0.559 1.818 -1.887 0.080
H -3.534 -0.987 1.706 -3.547 -0.928 1.726 -0.108 2.310 1.271 0.082
H -3.961 0.692 2.375 -3.931 0.685 2.310 -2.698 4.447 -1.337 -0.013

Sum of the work: 4.177 eV. Energy above the relaxed shape: 4.050 eV